Computed bond dissociation enthalpies of N#CCOCC1CO1 (gas phase, 298.15 K, ±1.9 kJ/mol):

bond: radicals formed; bond dissociation enthalpy (kJ/mol)
C-O: [CH2]C#N + [O]CC1CO1; 319.3
C-O: N#CC[O] + [CH2]C1CO1; 358.9
C-H: N#C[CH]OCC1CO1 + hydrogen atom ([H]); 369.0
C-C: [CH2]OCC#N + [CH]1CO1; 395.4
C-H: N#CCO[CH]C1CO1 + hydrogen atom ([H]); 401.2
C-H: N#CCOC[C]1CO1 + hydrogen atom ([H]); 432.0
C-H: N#CCOCC1[CH]O1 + hydrogen atom ([H]); 435.9
C-C: [C]#N + [CH2]OCC1CO1; 478.8